## Calculated enthalpies of isomers of C15H13N3O6 (gas phase, 298.15 K, from a machine-learned potential, ±1.4 kJ/mol)

isomer	ΔH relative to the lowest isomer listed (kJ/mol)
Cc1c(C=O)cc(/C(=N/c2ncco2)C(=O)OCN)cc1C(=O)O	0.0
Cc1c(C=O)cc(/C(=N\c2ncco2)C(=O)OCN)cc1C(=O)O	20.0